Acidities of OCC(CO)C1CO1, calculated (isolated molecules, 298.15 K, from a machine-learned potential, ±0.5 kcal/mol):

| ion formed | atom | deprotonation enthalpy (kcal/mol) |
| --- | --- | --- |
| [O-]CC(CO)C1CO1 | O | 355.4 |